Reaction enthalpies from bond strengths, calculated (isolated molecules, 298.15 K, bond dissociation enthalpies in kcal/mol, machine-learned potential, ±0.5 kcal/mol)

O=C(NCBr)NCCc1ccccc1 + CCl → CNC(=O)NCBr + ClCCc1ccccc1; broken N-C in O=C(NCBr)NCCc1ccccc1 94.9, C-Cl in CCl 83.6; formed N-C in CNC(=O)NCBr 91.2, C-Cl in ClCCc1ccccc1 85.5; ΔH 178.5 - 176.7 = 1.8 kcal/mol

O=C(NCCO)NC[N+](=O)[O-] + C → CCNC(=O)NCCO + O=[NH+][O-]; broken C-N in O=C(NCCO)NC[N+](=O)[O-] 58.3, C-H in C 104.7; formed C-C in CCNC(=O)NCCO 83.9, N-H in O=[NH+][O-] 70.4; ΔH 163.0 - 154.3 = 8.7 kcal/mol

O=C(NCCl)NCC1CC1 + S → O=C(NCS)NCC1CC1 + Cl; broken C-Cl in O=C(NCCl)NCC1CC1 79.6, S-H in S 90.9; formed C-S in O=C(NCS)NCC1CC1 70.0, Cl-H in Cl 103.0; ΔH 170.5 - 173.0 = -2.5 kcal/mol